Reaction energies, computed (isolated molecules, 298.15 K, ±0.6 kcal/mol)

reaction	type	heat of reaction (kcal/mol)	ΔG (kcal/mol)
C=CC1C=C1C#N + BrBr (bromine) ⇌ C=CC1C(Br)C1(Br)C#N	addition of bromine to the C=C bond	-41.8	-30.2
C=CC1C=C1N(C)C + ClCl (chlorine) ⇌ C=CC1(Cl)C=C1N(C)C + Cl (hydrogen chloride)	chlorination of a saturated carbon	-34.2	-34.1
C=CCC1=CC1C + Br (hydrogen bromide) ⇌ C=CCC1C(C)C1Br	addition of hydrogen bromide to the C=C bond	-38.4	-26.5
C=CCC1=CC1CN + O (water) ⇌ C=CCC1C(O)C1CN	addition of water to the C=C bond	-32.7	-20.3